Calculated reaction enthalpies from bond strengths (isolated molecules, 298.15 K, bond dissociation enthalpies in kJ/mol, machine-learned potential, ±2 kJ/mol):

CC(=O)OCC(=O)C(=O)C[SiH3] + [H][H] -> C[SiH3] + CC(=O)OCC(=O)C=O
Broken: C-C in CC(=O)OCC(=O)C(=O)C[SiH3] 354.8, H-H in [H][H] 435.4
Formed: C-H in C[SiH3] 424.6, C-H in CC(=O)OCC(=O)C=O 372.7
ΔH = 790.2 - 797.3 = -7.1 kJ/mol

CC(C)(C)CC(=O)OP(=O)(O)O + Cl -> CC(C)(C)C(Cl)C(=O)OP(=O)(O)O + [H][H]
Broken: C-H in CC(C)(C)CC(=O)OP(=O)(O)O 393.1, Cl-H in Cl 431.1
Formed: C-Cl in CC(C)(C)C(Cl)C(=O)OP(=O)(O)O 311.8, H-H in [H][H] 435.4
ΔH = 824.2 - 747.2 = 77.0 kJ/mol

CC(C)CN=CCF + ClCl -> CC(CCl)CN=CCF + Cl
Broken: C-H in CC(C)CN=CCF 429.0, Cl-Cl in ClCl 242.0
Formed: C-Cl in CC(CCl)CN=CCF 362.6, H-Cl in Cl 431.1
ΔH = 671.0 - 793.7 = -122.7 kJ/mol

CC(=O)N(C)CCC(=O)O + O -> CC(=O)N(C)CO + CC(=O)O
Broken: C-C in CC(=O)N(C)CCC(=O)O 329.9, O-H in O 496.4
Formed: C-O in CC(=O)N(C)CO 381.3, C-H in CC(=O)O 412.6
ΔH = 826.3 - 793.9 = 32.4 kJ/mol

C#CC1CCCC(c2ccccc2)O1 + BrBr -> BrC1CCCC(c2ccccc2)O1 + C#CBr
Broken: C-C in C#CC1CCCC(c2ccccc2)O1 503.1, Br-Br in BrBr 192.5
Formed: C-Br in BrC1CCCC(c2ccccc2)O1 297.8, C-Br in C#CBr 398.6
ΔH = 695.6 - 696.4 = -0.8 kJ/mol

NCNCCO + BrBr -> OCBr + NCNCBr
Broken: C-C in NCNCCO 341.9, Br-Br in BrBr 192.5
Formed: C-Br in OCBr 287.5, C-Br in NCNCBr 288.4
ΔH = 534.4 - 575.9 = -41.5 kJ/mol

CS(=O)(=O)c1cnccn1 + S -> CS(=O)(=O)c1cnc(S)cn1 + [H][H]
Broken: C-H in CS(=O)(=O)c1cnccn1 452.2, S-H in S 380.5
Formed: C-S in CS(=O)(=O)c1cnc(S)cn1 357.9, H-H in [H][H] 435.4
ΔH = 832.7 - 793.3 = 39.4 kJ/mol